Calculated enthalpies of homolysis (isolated molecules, 298.15 K, some bonds left out, from a machine-learned potential, ±0.5 kcal/mol)

**CC1CCC2(C(F)F)c3[nH]ncc3C2(C#Cc2ncccn2)C1**

bond	radicals formed	enthalpy of homolysis (kcal/mol)
C-C	[CH3] (methyl radical) + FC(F)C12CC[CH]CC1(C#Cc1ncccn1)c1cn[nH]c12	86.0
C-C	CC1CC[C]2c3[nH]ncc3C2(C#Cc2ncccn2)C1 + F[CH]F	87.0
C-F	CC1CCC2([CH]F)c3[nH]ncc3C2(C#Cc2ncccn2)C1 + [F] (fluorine atom)	120.4
C-C	CC1CCC2(C(F)F)[C](C1)c1cn[nH]c12 + [C]#Cc1ncccn1	120.5
C-C	[C]#CC12CC(C)CCC1(C(F)F)c1[nH]ncc12 + [c]1ncccn1	134.2
C-H	[CH2]C1CCC2(C(F)F)c3[nH]ncc3C2(C#Cc2ncccn2)C1 + [H] (hydrogen atom)	101.9
C-H	C[C]1CCC2(C(F)F)c3[nH]ncc3C2(C#Cc2ncccn2)C1 + [H] (hydrogen atom)	94.0
C-H	CC1[CH]CC2(C(F)F)c3[nH]ncc3C2(C#Cc2ncccn2)C1 + [H] (hydrogen atom)	96.3
C-H	CC1C[CH]C2(C(F)F)c3[nH]ncc3C2(C#Cc2ncccn2)C1 + [H] (hydrogen atom)	96.6
C-H	CC1CCC2([C](F)F)c3[nH]ncc3C2(C#Cc2ncccn2)C1 + [H] (hydrogen atom)	103.4
N-H	CC1CCC2(C(F)F)C3=C(C=N[N]3)C2(C#Cc2ncccn2)C1 + [H] (hydrogen atom)	107.9
C-H	CC1CCC2(C(F)F)c3[nH]n[c]c3C2(C#Cc2ncccn2)C1 + [H] (hydrogen atom)	117.0
C-H	CC1CCC2(C(F)F)c3[nH]ncc3C2(C#Cc2n[c]ccn2)C1 + [H] (hydrogen atom)	106.6
C-H	CC1CCC2(C(F)F)c3[nH]ncc3C2(C#Cc2nc[c]cn2)C1 + [H] (hydrogen atom)	114.6
C-H	CC1[CH]C2(C#Cc3ncccn3)c3cn[nH]c3C2(C(F)F)CC1 + [H] (hydrogen atom)	97.9

**C#Cc1cc(C(F)(F)F)on1**

bond	radicals formed	enthalpy of homolysis (kcal/mol)
C-C	[C]#C + FC(F)(F)c1c[c]no1	142.0
C-C	C#Cc1c[c]on1 + F[C](F)F	111.2
C-F	C#Cc1cc([C](F)F)on1 + [F] (fluorine atom)	125.6
C-H	[C]#Cc1cc(C(F)(F)F)on1 + [H] (hydrogen atom)	134.5
C-H	C#Cc1[c]c(C(F)(F)F)on1 + [H] (hydrogen atom)	123.3

**CC(C)C(N)CCl**

bond	radicals formed	enthalpy of homolysis (kcal/mol)
C-C	[CH3] (methyl radical) + C[CH]C(N)CCl	88.0
C-C	C[CH]C (isopropyl radical) + N[CH]CCl	77.7
C-N	CC(C)[CH]CCl + [NH2] (amino radical)	85.1
C-C	CC(C)[CH]N + [CH2]Cl	82.2
C-Cl	[CH2]C(N)C(C)C + [Cl] (chlorine atom)	85.7
C-H	[CH2]C(C)C(N)CCl + [H] (hydrogen atom)	101.2
C-H	C[C](C)C(N)CCl + [H] (hydrogen atom)	96.0
C-H	CC(C)[C](N)CCl + [H] (hydrogen atom)	88.2
N-H	CC(C)C([NH])CCl + [H] (hydrogen atom)	101.3
C-H	CC(C)C(N)[CH]Cl + [H] (hydrogen atom)	97.7

**CNc1[nH]nnc1Cl**

bond	radicals formed	enthalpy of homolysis (kcal/mol)
C-N	[CH3] (methyl radical) + [NH]c1[nH]nnc1Cl	66.1
C-N	C[NH] + Clc1[c][nH]nn1	109.1
C-Cl	CNc1[c]nn[nH]1 + [Cl] (chlorine atom)	101.3
C-H	[CH2]Nc1[nH]nnc1Cl + [H] (hydrogen atom)	92.6
N-H	C[N]c1[nH]nnc1Cl + [H] (hydrogen atom)	84.1
N-H	CNC1=C(Cl)N=N[N]1 + [H] (hydrogen atom)	84.2

**CS(=O)(=O)C1CCOCN1**

bond	radicals formed	enthalpy of homolysis (kcal/mol)
C-S	[CH3] (methyl radical) + O=[S](=O)C1CCOCN1	73.0
C-S	C[S](=O)=O + [CH]1CCOCN1	69.0
C-H	[CH2]S(=O)(=O)C1CCOCN1 + [H] (hydrogen atom)	104.6
C-H	CS(=O)(=O)[C]1CCOCN1 + [H] (hydrogen atom)	90.6
C-H	CS(=O)(=O)C1[CH]COCN1 + [H] (hydrogen atom)	100.5
C-H	CS(=O)(=O)C1C[CH]OCN1 + [H] (hydrogen atom)	96.3
C-H	CS(=O)(=O)C1CCO[CH]N1 + [H] (hydrogen atom)	97.6

**O=CC(O)C(=O)OCCc1ccccc1**

bond	radicals formed	enthalpy of homolysis (kcal/mol)
C-C	[CH]=O (formyl radical) + O=C([CH]O)OCCc1ccccc1	67.1
C-O	O=C[CH]C(=O)OCCc1ccccc1 + [OH] (hydroxyl radical)	86.3
C-C	O=C[CH]O + O=[C]OCCc1ccccc1	71.2
C-O	O=[C]C(O)C=O + [O]CCc1ccccc1	101.1
C-O	[O]C(=O)C(O)C=O + [CH2]Cc1ccccc1	93.7
C-C	[CH2]OC(=O)C(O)C=O + [CH2]c1ccccc1 (benzyl radical)	80.0
C-C	[CH2]COC(=O)C(O)C=O + [c]1ccccc1 (phenyl radical)	105.3
C-H	O=[C]C(O)C(=O)OCCc1ccccc1 + [H] (hydrogen atom)	91.0
C-H	O=C[C](O)C(=O)OCCc1ccccc1 + [H] (hydrogen atom)	77.0
O-H	[O]C(C=O)C(=O)OCCc1ccccc1 + [H] (hydrogen atom)	111.3
C-H	O=CC(O)C(=O)O[CH]Cc1ccccc1 + [H] (hydrogen atom)	99.4
C-H	O=CC(O)C(=O)OC[CH]c1ccccc1 + [H] (hydrogen atom)	91.2
C-H	O=CC(O)C(=O)OCCc1[c]cccc1 + [H] (hydrogen atom)	112.6
C-H	O=CC(O)C(=O)OCCc1c[c]ccc1 + [H] (hydrogen atom)	112.7
C-H	O=CC(O)C(=O)OCCc1cc[c]cc1 + [H] (hydrogen atom)	112.9

**C#Cc1ccc(NC(N)=O)cc1C(O)Sc1ccnnn1**

bond	radicals formed	enthalpy of homolysis (kcal/mol)
C-C	[C]#C + NC(=O)Nc1cc[c]c(C(O)Sc2ccnnn2)c1	141.6
C-N	C#Cc1cc[c]cc1C(O)Sc1ccnnn1 + [NH]C(N)=O	107.1
C-N	C#Cc1ccc([NH])cc1C(O)Sc1ccnnn1 + N[C]=O	81.0
C-N	C#Cc1ccc(N[C]=O)cc1C(O)Sc1ccnnn1 + [NH2] (amino radical)	96.8
C-C	C#Cc1[c]cc(NC(N)=O)cc1 + O[CH]Sc1ccnnn1	99.6
C-O	C#Cc1ccc(NC(N)=O)cc1[CH]Sc1ccnnn1 + [OH] (hydroxyl radical)	84.5
C-S	C#Cc1ccc(NC(N)=O)cc1[CH]O + [S]c1ccnnn1	66.2
C-S	C#Cc1ccc(NC(N)=O)cc1C(O)[S] + [c]1ccnnn1	90.1
C-H	[C]#Cc1ccc(NC(N)=O)cc1C(O)Sc1ccnnn1 + [H] (hydrogen atom)	128.1
C-H	C#Cc1[c]cc(NC(N)=O)cc1C(O)Sc1ccnnn1 + [H] (hydrogen atom)	114.0
C-H	C#Cc1c[c]c(NC(N)=O)cc1C(O)Sc1ccnnn1 + [H] (hydrogen atom)	114.0
N-H	C#Cc1ccc([N]C(N)=O)cc1C(O)Sc1ccnnn1 + [H] (hydrogen atom)	92.5
N-H	C#Cc1ccc(NC([NH])=O)cc1C(O)Sc1ccnnn1 + [H] (hydrogen atom)	106.8
C-H	C#Cc1ccc(NC(N)=O)[c]c1C(O)Sc1ccnnn1 + [H] (hydrogen atom)	112.8
C-H	C#Cc1ccc(NC(N)=O)cc1[C](O)Sc1ccnnn1 + [H] (hydrogen atom)	87.2
O-H	C#Cc1ccc(NC(N)=O)cc1C([O])Sc1ccnnn1 + [H] (hydrogen atom)	109.0
C-H	C#Cc1ccc(NC(N)=O)cc1C(O)Sc1[c]cnnn1 + [H] (hydrogen atom)	112.2
C-H	C#Cc1ccc(NC(N)=O)cc1C(O)Sc1c[c]nnn1 + [H] (hydrogen atom)	108.8

**CC(C)NC(=O)NCC#N**

bond	radicals formed	enthalpy of homolysis (kcal/mol)
C-C	[CH3] (methyl radical) + C[CH]NC(=O)NCC#N	84.4
C-N	C[CH]C (isopropyl radical) + N#CCNC([NH])=O	92.6
C-N	CC(C)[NH] + N#CCN[C]=O	96.9
C-N	CC(C)N[C]=O + N#CC[NH]	94.3
C-N	CC(C)NC([NH])=O + [CH2]C#N	80.2
C-C	[CH2]NC(=O)NC(C)C + [C]#N	110.9
C-H	[CH2]C(C)NC(=O)NCC#N + [H] (hydrogen atom)	102.4
C-H	C[C](C)NC(=O)NCC#N + [H] (hydrogen atom)	94.9
N-H	CC(C)[N]C(=O)NCC#N + [H] (hydrogen atom)	103.3
N-H	CC(C)NC(=O)[N]CC#N + [H] (hydrogen atom)	101.8
C-H	CC(C)NC(=O)N[CH]C#N + [H] (hydrogen atom)	86.0